Calculated heats of reaction (isolated molecules, 298.15 K, ±0.7 kcal/mol)

{"reaction": "C#CC1CC(CC)OC1=O + C → C#CC1CC(C)OC1=O + CC", "type": "exchange of groups with methane", "reaction_enthalpy_kcal_per_mol": 2.9, "delta_g_kcal_per_mol": 2.0}
{"reaction": "C#CC1CC(CC)OC1=O + [H][H] → C=CC1CC(CC)OC1=O", "type": "hydrogenation of the C#C bond to C=C", "reaction_enthalpy_kcal_per_mol": -42.9, "delta_g_kcal_per_mol": -33.8}
{"reaction": "C#CC1CC(CN)C(=O)O1 + ClCl → C#CC1OC(=O)C(CN)C1Cl + Cl", "type": "chlorination of a saturated carbon", "reaction_enthalpy_kcal_per_mol": -27.8, "delta_g_kcal_per_mol": -27.2}
{"reaction": "C#CC1CC(CN)C(=O)O1 + C → C#CC1CC(C)C(=O)O1 + CN", "type": "exchange of groups with methane", "reaction_enthalpy_kcal_per_mol": 6.1, "delta_g_kcal_per_mol": 3.9}
{"reaction": "C#CC1CC(CN)OC1=O + ClCl → C#CC1CC(C(N)Cl)OC1=O + Cl", "type": "chlorination of a saturated carbon", "reaction_enthalpy_kcal_per_mol": -33.1, "delta_g_kcal_per_mol": -32.3}
{"reaction": "C#CC1CC(CN)OC1=O + C → C#CC1CC(C)OC1=O + CN", "type": "exchange of groups with methane", "reaction_enthalpy_kcal_per_mol": 5.3, "delta_g_kcal_per_mol": 3.2}
{"reaction": "C#CC1CC(Cc2ccccc2)C(=O)O1 + C → C#CC1CC(C)C(=O)O1 + Cc1ccccc1", "type": "exchange of groups with methane", "reaction_enthalpy_kcal_per_mol": 3.5, "delta_g_kcal_per_mol": 0.0}
{"reaction": "C#CC1CC(Cc2ccccc2)C(=O)O1 + ClCl → C#CC1(Cl)CC(Cc2ccccc2)C(=O)O1 + Cl", "type": "chlorination of a saturated carbon", "reaction_enthalpy_kcal_per_mol": -28.9, "delta_g_kcal_per_mol": -28.0}